Calculated proton affinities (isolated molecules, 298.15 K, ±2 kJ/mol)

NCS(=O)(=O)NCC1CC1

| ion formed | atom | proton affinity (kJ/mol) |
| --- | --- | --- |
| [NH3+]CS(=O)(=O)NCC1CC1 | N | 881.3 |
| NCS(=O)(=[OH+])NCC1CC1 | O | 836.4 |

NCS(=O)(=O)NCCl

| ion formed | atom | proton affinity (kJ/mol) |
| --- | --- | --- |
| [NH3+]CS(=O)(=O)NCCl | N | 869.5 |

NCS(=O)(=O)NC[N+](=O)[O-]

| ion formed | atom | proton affinity (kJ/mol) |
| --- | --- | --- |
| [NH3+]CS(=O)(=O)NC[N+](=O)[O-] | N | 870.8 |
| NCS(=O)(=[OH+])NC[N+](=O)[O-] | O | 801.3 |

O=C(O)CNS(=O)(=O)CC(F)(F)F

| ion formed | atom | proton affinity (kJ/mol) |
| --- | --- | --- |
| O=S(=O)(CC(F)(F)F)NCC(O)=[OH+] | O | 809.8 |
| O=C(O)CNS(=O)(=[OH+])CC(F)(F)F | O | 807.6 |